Computed tautomeric equilibria (gas phase, 298.15 K, from a machine-learned potential, ±0.03 eV):

{"tautomer_a": "O=[N+]([O-])c1ncc(C2CC2)[nH]1", "tautomer_b": "O=[N+]([O-])c1nc(C2CC2)c[nH]1", "delta_h_a_to_b_ev": 0.025, "delta_g_a_to_b_ev": 0.027, "b_at_equilibrium": 26}
{"tautomer_a": "CC(C)c1cccc(C(O)=NCC(C)(C)C)c1", "tautomer_b": "CC(C)c1cccc(C(=O)NCC(C)(C)C)c1", "delta_h_a_to_b_ev": -0.578, "delta_g_a_to_b_ev": -0.571, "b_at_equilibrium": ">99"}
{"tautomer_a": "CN(C)c1cccc(C(=O)C=[N+]([O-])O)c1", "tautomer_b": "CN(C)c1cccc(C(=O)C[N+](=O)[O-])c1", "delta_h_a_to_b_ev": -0.123, "delta_g_a_to_b_ev": -0.175, "b_at_equilibrium": ">99"}
{"tautomer_a": "CN(C)c1cccc(C(O)=C=[N+]([O-])O)c1", "tautomer_b": "CN(C)c1cccc(C(=O)C[N+](=O)[O-])c1", "delta_h_a_to_b_ev": -2.021, "delta_g_a_to_b_ev": -2.001, "b_at_equilibrium": ">99"}
{"tautomer_a": "CN(C)c1cccc(C(O)=C[N+](=O)[O-])c1", "tautomer_b": "CN(C)c1cccc(C(=O)C[N+](=O)[O-])c1", "delta_h_a_to_b_ev": 0.016, "delta_g_a_to_b_ev": -0.032, "b_at_equilibrium": 78}
{"tautomer_a": "FC(F)(F)C1C(=S)C=CC=C1c1ccccc1", "tautomer_b": "FC(F)(F)c1c(S)cccc1-c1ccccc1", "delta_h_a_to_b_ev": -0.837, "delta_g_a_to_b_ev": -0.839, "b_at_equilibrium": ">99"}
{"tautomer_a": "CN(C)CNC(O)C(=N)N", "tautomer_b": "CN(C)CNC(=O)C(N)N", "delta_h_a_to_b_ev": -0.521, "delta_g_a_to_b_ev": -0.545, "b_at_equilibrium": ">99"}
{"tautomer_a": "CN(C)CNC(O)=C(N)N", "tautomer_b": "CN(C)CNC(=O)C(N)N", "delta_h_a_to_b_ev": -1.007, "delta_g_a_to_b_ev": -1.016, "b_at_equilibrium": ">99"}
{"tautomer_a": "CN(C)CN=C(O)C(N)N", "tautomer_b": "CN(C)CNC(=O)C(N)N", "delta_h_a_to_b_ev": -0.577, "delta_g_a_to_b_ev": -0.585, "b_at_equilibrium": ">99"}
{"tautomer_a": "CN(C)C1C(=S)C=CC=C1[N+](=O)[O-]", "tautomer_b": "CN(C)c1c(S)cccc1[N+](=O)[O-]", "delta_h_a_to_b_ev": -1.114, "delta_g_a_to_b_ev": -1.112, "b_at_equilibrium": ">99"}